## Proton affinities of CC(=O)C(=O)C1CO1 (computed, isolated molecules, 298.15 K, ±0.5 kcal/mol)

ion formed,atom,proton affinity (kcal/mol)
CC(=[OH+])C(=O)C1CO1,O,193.6
CC(=O)C(=O)C1C[OH+]1,O,188.0
CC(=O)C(=[OH+])C1CO1,O,187.8